# Bond strengths, computed (gas phase, 298.15 K, ±2 kJ/mol)

## NC(=O)c1cccc2ccc3ccccc3c12

bond	radicals formed	bond dissociation enthalpy (kJ/mol)
C-N	[NH2] + O=[C]c1cccc2ccc3ccccc3c12	401.1
C-C	N[C]=O + [c]1cccc2ccc3ccccc3c12	390.8
N-H	[NH]C(=O)c1cccc2ccc3ccccc3c12 + [H]	469.5
C-H	NC(=O)c1[c]ccc2ccc3ccccc3c12 + [H]	475.8
C-H	NC(=O)c1c[c]cc2ccc3ccccc3c12 + [H]	473.8
C-H	NC(=O)c1cc[c]c2ccc3ccccc3c12 + [H]	473.8
C-H	NC(=O)c1cccc2[c]cc3ccccc3c12 + [H]	473.3
C-H	NC(=O)c1cccc2c[c]c3ccccc3c12 + [H]	473.5
C-H	NC(=O)c1cccc2ccc3[c]cccc3c12 + [H]	473.1
C-H	NC(=O)c1cccc2ccc3c[c]ccc3c12 + [H]	472.9
C-H	NC(=O)c1cccc2ccc3cc[c]cc3c12 + [H]	472.2
C-H	NC(=O)c1cccc2ccc3ccc[c]c3c12 + [H]	461.5

## CNC1(CC(N)=O)CCCC1N

bond	radicals formed	bond dissociation enthalpy (kJ/mol)
C-N	[CH3] + [NH]C1(CC(N)=O)CCCC1N	335.6
C-N	C[NH] + NC(=O)C[C]1CCCC1N	339.1
C-C	CN[C]1CCCC1N + [CH2]C(N)=O	328.3
C-C	[CH2]C1(NC)CCCC1N + N[C]=O	375.0
C-N	CNC1(C[C]=O)CCCC1N + [NH2]	426.4
C-N	CNC1(CC(N)=O)[CH]CCC1 + [NH2]	356.9
C-H	[CH2]NC1(CC(N)=O)CCCC1N + [H]	391.3
N-H	C[N]C1(CC(N)=O)CCCC1N + [H]	396.9
C-H	CNC1([CH]C(N)=O)CCCC1N + [H]	398.8
N-H	CNC1(CC([NH])=O)CCCC1N + [H]	474.1
C-H	CNC1(CC(N)=O)[CH]CCC1N + [H]	408.3
C-H	CNC1(CC(N)=O)C[CH]CC1N + [H]	401.6
C-H	CNC1(CC(N)=O)CC[CH]C1N + [H]	405.9
C-H	CNC1(CC(N)=O)CCC[C]1N + [H]	378.2
N-H	CNC1(CC(N)=O)CCCC1[NH] + [H]	421.2

## O=Cc1ccc2c([N+](=O)[O-])c[nH]c2c1

bond	radicals formed	bond dissociation enthalpy (kJ/mol)
C-C	[CH]=O + O=[N+]([O-])c1c[nH]c2c[c]ccc12	418.6
C-H	O=[C]c1ccc2c([N+](=O)[O-])c[nH]c2c1 + [H]	382.2
C-H	O=Cc1[c]cc2c([N+](=O)[O-])c[nH]c2c1 + [H]	476.8
C-H	O=Cc1c[c]c2c([N+](=O)[O-])c[nH]c2c1 + [H]	483.0
C-H	O=Cc1ccc2c([N+](=O)[O-])[c][nH]c2c1 + [H]	510.5
N-H	O=Cc1ccc2c(c1)[N]C=C2[N+](=O)[O-] + [H]	405.5
C-H	O=Cc1[c]c2[nH]cc([N+](=O)[O-])c2cc1 + [H]	482.3
C-N	O=Cc1ccc2[c]c[nH]c2c1 + O=[N+][O-]	335.8